## Computed tautomers (gas phase, 298.15 K, ±0.3 kcal/mol)

| tautomer A | tautomer B | ΔH (A to B) (kcal/mol) | ΔG (A to B) (kcal/mol) |
| --- | --- | --- | --- |
| CSC=C(N)S | CSCC(N)=S | -13.7 | -13.0 |
| CSCC(=N)S | CSCC(N)=S | -10.1 | -9.9 |